Distorted molecules, calculated positions (Å) and forces (eV/Å, ±0.009). Atoms in the order of the SMILES, hydrogens last

O=C=NCc1ccccc1

Energy above the relaxed shape: 0.192 eV

O1: at (0.723, 1.785, 3.008); force (-0.158, -0.417, -0.005)
C2: at (0.267, 0.720, 2.797); force (1.198, 2.799, 0.192)
N3: at (-0.209, -0.351, 2.682); force (-1.300, -3.180, -1.373)
C4: at (-0.478, -1.227, 1.476); force (0.619, -0.390, 1.822)
C5: at (-0.207, -0.552, 0.196); force (-0.022, 0.651, -1.063)
C6: at (-1.257, 0.046, -0.532); force (0.752, -0.506, 0.244)
C7: at (-1.001, 0.694, -1.729); force (0.525, -0.046, 0.826)
C8: at (0.301, 0.839, -2.166); force (0.828, -0.024, -0.893)
C9: at (1.367, 0.262, -1.478); force (-1.494, -0.620, 1.133)
C10: at (1.105, -0.469, -0.295); force (0.001, 0.747, -0.459)
H11: at (0.170, -2.118, 1.579); force (-0.243, 0.508, 0.081)
H12: at (-1.497, -1.587, 1.577); force (-0.098, 0.204, -0.092)
H13: at (-2.260, -0.035, -0.162); force (-0.311, -0.007, 0.130)
H14: at (-1.779, 1.156, -2.265); force (-0.869, 0.348, -0.564)
H15: at (0.502, 1.359, -3.111); force (-0.118, -0.146, 0.496)
H16: at (2.352, 0.353, -1.838); force (0.977, 0.099, -0.345)
H17: at (1.939, -0.892, 0.265); force (-0.289, -0.022, -0.127)

N#Cc1ccc(/C=C\Cc2ccc(F)cc2)cc1

Energy above the relaxed shape: 7.481 eV

N1: at (0.026, 3.837, 4.976); force (-0.224, 2.513, 6.177)
C2: at (0.054, 3.384, 3.964); force (0.221, -2.499, -7.184)
C3: at (0.096, 2.933, 2.583); force (1.854, -2.980, 0.385)
C4: at (0.282, 1.522, 2.294); force (-2.596, 2.747, 0.298)
C5: at (0.148, 1.079, 0.956); force (3.536, -0.856, -0.793)
C6: at (0.509, 2.061, -0.080); force (-2.637, -0.596, 5.147)
C7: at (0.546, 1.605, -1.398); force (-0.456, 0.312, -3.903)
C8: at (-0.189, 0.692, -2.102); force (1.230, -3.197, 0.960)
C9: at (-1.032, -0.402, -1.333); force (-3.779, 2.789, -5.694)
C10: at (-0.624, -1.802, -1.224); force (3.475, 0.781, 2.332)
C11: at (-1.515, -2.830, -0.925); force (6.829, -1.091, -0.716)
C12: at (-1.012, -4.117, -0.776); force (5.521, 1.550, 1.508)
C13: at (0.445, -4.272, -0.542); force (-4.366, -1.781, -1.288)
F14: at (0.968, -5.536, -0.275); force (-0.662, 2.126, -0.387)
C15: at (1.212, -3.192, -0.804); force (8.268, -5.044, 2.708)
C16: at (0.857, -1.982, -1.011); force (-7.792, 2.248, -1.721)
C17: at (0.467, 3.546, 0.392); force (2.328, -10.753, -17.383)
C18: at (0.342, 3.802, 1.510); force (-2.503, 9.004, 17.346)
H19: at (0.153, 0.921, 3.165); force (0.178, -0.920, 0.164)
H20: at (0.305, -0.113, 0.773); force (-0.636, 3.146, 0.331)
H21: at (1.091, 2.189, -2.111); force (0.611, 0.758, -0.043)
H22: at (0.072, 0.433, -3.195); force (-0.514, 0.875, 1.806)
H23: at (-2.028, -0.472, -2.208); force (2.184, 0.287, 2.662)
H24: at (-1.403, 0.194, -0.518); force (-0.493, -0.764, 0.802)
H25: at (-2.451, -2.782, -1.102); force (-6.449, 0.983, -0.860)
H26: at (-1.552, -4.940, -0.584); force (-2.273, -2.651, 0.380)
H27: at (2.409, -3.358, -0.573); force (-2.935, 0.178, -0.721)
H28: at (1.446, -1.161, -1.020); force (1.878, 2.206, -0.328)
H29: at (0.507, 4.024, -0.492); force (0.464, 2.963, -2.108)
H30: at (0.359, 4.968, 1.728); force (-0.267, -2.336, 0.122)

[N-]=[N+]=N/C=C\O

Energy above the relaxed shape: 0.264 eV

N1: at (-2.053, 1.258, 2.056); force (-2.075, 1.077, 1.484)
N2: at (-1.212, 0.839, 1.467); force (3.055, -1.566, -2.065)
N3: at (-0.189, 0.358, 0.910); force (-1.165, 0.719, 0.808)
C4: at (-0.373, -0.055, -0.438); force (-1.785, 0.790, 1.535)
C5: at (0.691, -0.509, -1.020); force (2.520, -2.515, -3.998)
O6: at (1.961, -0.626, -0.502); force (-1.237, 0.211, -0.486)
H7: at (-1.371, -0.044, -0.872); force (0.425, -0.004, -0.019)
H8: at (0.655, -0.974, -2.075); force (-0.068, 1.042, 1.883)
H9: at (1.878, -0.270, 0.375); force (0.330, 0.245, 0.856)

C#C[C@](O)(C#N)CO

Energy above the relaxed shape: 0.437 eV

C1: at (1.792, -1.848, -0.995); force (-2.994, 2.759, 2.344)
C2: at (1.011, -1.110, -0.354); force (3.077, -3.100, -2.581)
C3: at (0.067, -0.267, 0.330); force (3.138, 2.907, 0.445)
O4: at (0.720, 0.184, 1.573); force (-0.334, -1.548, -1.345)
C5: at (-1.157, -0.909, 0.546); force (-5.540, -2.466, 1.410)
N6: at (-2.246, -1.354, 0.743); force (3.271, 1.354, -0.670)
C7: at (-0.196, 1.039, -0.532); force (0.094, -0.886, 0.677)
O8: at (-0.957, 1.928, 0.251); force (-0.579, -0.218, -0.341)
H9: at (2.425, -2.492, -1.537); force (0.305, -0.217, -0.186)
H10: at (0.207, 0.924, 1.859); force (-0.632, 0.922, 0.331)
H11: at (0.768, 1.515, -0.720); force (-0.177, -0.201, -0.054)
H12: at (-0.680, 0.691, -1.447); force (-0.035, 0.443, -0.089)
H13: at (-1.876, 1.613, 0.245); force (0.405, 0.250, 0.059)

COC[C@](O)(OC)P(C)C

Energy above the relaxed shape: 3.978 eV

C1: at (-1.344, 2.145, 1.704); force (-4.251, -0.869, 6.532)
O2: at (-1.558, 1.723, 0.462); force (-2.079, -0.089, -1.212)
C3: at (-0.467, 1.227, -0.132); force (2.366, -3.016, -0.935)
C4: at (-0.325, -0.364, 0.158); force (-0.641, -0.855, -3.932)
O5: at (-1.589, -1.086, -0.093); force (0.131, 2.490, 1.100)
O6: at (0.186, -0.627, 1.357); force (1.359, 5.652, 0.618)
C7: at (0.238, -1.796, 1.913); force (-6.762, -3.783, 0.309)
P8: at (0.837, -1.322, -1.063); force (-2.893, -1.354, -0.754)
C9: at (2.126, -0.247, -1.188); force (6.253, 6.881, 0.786)
C10: at (0.150, -0.945, -2.722); force (-3.980, 3.129, 1.267)
H11: at (-1.139, 1.297, 2.577); force (0.311, 1.866, -2.526)
H12: at (-2.435, 2.507, 2.182); force (2.625, -0.561, -1.524)
H13: at (-0.720, 2.986, 1.748); force (1.305, 0.959, 0.314)
H14: at (-0.548, 1.378, -1.203); force (-0.241, -0.335, -0.197)
H15: at (0.483, 1.712, 0.133); force (-0.255, -0.065, 0.455)
H16: at (-2.278, -0.454, 0.253); force (0.735, -0.983, -0.526)
H17: at (0.587, -1.785, 2.840); force (2.645, 0.430, 3.540)
H18: at (-0.929, -2.050, 2.261); force (2.303, -0.136, -1.074)
H19: at (0.540, -2.596, 1.317); force (0.795, -1.242, -0.927)
H20: at (3.107, -0.442, -1.732); force (-1.575, -0.798, 0.169)
H21: at (2.652, 0.002, -0.153); force (-1.391, -0.626, -1.519)
H22: at (1.991, 0.944, -1.626); force (-0.343, -3.111, 1.087)
H23: at (-0.007, 0.199, -3.004); force (0.868, -2.049, 0.806)
H24: at (-0.899, -1.300, -2.853); force (0.667, -0.171, 0.441)
H25: at (0.670, -1.391, -3.463); force (2.046, -1.366, -2.300)

C=CC/C=C/[C@H](C=O)C(=C)C

Energy above the relaxed shape: 8.623 eV

C1: at (3.381, -1.549, 2.876); force (2.544, 5.754, -1.309)
C2: at (2.639, -0.587, 2.353); force (-1.623, 3.804, -0.733)
C3: at (0.854, -0.662, 2.069); force (4.671, 0.831, 16.681)
C4: at (0.829, -0.638, 0.854); force (-5.667, 3.506, -20.340)
C5: at (-0.101, 0.403, -0.052); force (3.711, -3.711, 7.982)
C6: at (-0.388, 0.373, -1.483); force (6.315, 3.360, 4.983)
C7: at (0.034, 1.840, -1.810); force (-0.646, -10.001, -11.305)
O8: at (0.064, 2.820, -1.332); force (0.289, 9.770, 6.465)
C9: at (-1.713, 0.157, -1.651); force (-2.853, -4.371, -5.010)
C10: at (-1.884, -0.696, -2.699); force (-5.644, 0.579, 0.241)
C11: at (-2.777, 0.781, -0.912); force (-3.182, -2.525, 1.094)
H12: at (4.365, -1.170, 3.192); force (-0.234, -1.169, -0.235)
H13: at (2.880, -2.302, 3.215); force (-2.055, -5.030, 2.008)
H14: at (2.993, 0.533, 2.102); force (-0.530, -2.814, 0.414)
H15: at (0.531, 0.248, 2.706); force (0.039, -1.380, -1.304)
H16: at (0.807, -1.550, 2.728); force (-0.843, -0.018, -0.774)
H17: at (1.188, -1.340, 0.087); force (0.300, -0.233, 1.116)
H18: at (-0.494, 1.136, 0.702); force (-0.005, -0.357, -1.340)
H19: at (0.376, -0.277, -1.866); force (-0.279, -0.331, -1.144)
H20: at (0.175, 1.794, -3.119); force (0.097, 0.134, 2.264)
H21: at (-2.969, -0.914, -3.058); force (1.546, 0.410, 0.955)
H22: at (-1.285, -1.257, -3.335); force (2.111, -0.324, -0.428)
H23: at (-2.587, 1.783, -1.027); force (-0.192, 2.844, 0.331)
H24: at (-3.818, 0.503, -1.429); force (2.268, 0.664, 1.379)
H25: at (-2.768, 0.479, 0.211); force (-0.138, 0.606, -1.992)